**Calculated electron affinities of radicals (gas phase, 298.15 K, from a machine-learned potential, ±0.03 eV)**

radical,anion,electron affinity (eV)
COc1ccc([NH])c(N(C)C)c1,COc1ccc([NH-])c(N(C)C)c1,1.327
[CH2]C(=O)Oc1cc(S)ccc1OC,[CH2-]C(=O)Oc1cc(S)ccc1OC,2.189
COc1ccc([S])cc1OC(C)=O,COc1ccc([S-])cc1OC(C)=O,2.426
[CH2]S(=O)(=O)c1ccc(C=O)c(C2CC2)c1,[CH2-]S(=O)(=O)c1ccc(C=O)c(C2CC2)c1,2.682
[CH2]S(=O)(=O)c1cc(Cl)ccc1C=O,[CH2-]S(=O)(=O)c1cc(Cl)ccc1C=O,2.933
[CH2]S(=O)(=O)c1cc([N+](=O)[O-])ccc1S,[CH2-]S(=O)(=O)c1cc([N+](=O)[O-])ccc1S,3.069
CSc1cc(Br)ccc1C([NH])=O,CSc1cc(Br)ccc1C([NH-])=O,3.229
[CH2]S(=O)(=O)c1ccc(C(N)=O)cc1C(=O)O,[CH2-]S(=O)(=O)c1ccc(C(N)=O)cc1C(=O)O,3.233
[CH2]S(=O)(=O)c1cc([N+](=O)[O-])ccc1C(=O)O,[CH2-]S(=O)(=O)c1cc([N+](=O)[O-])ccc1C(=O)O,3.391
CS(=O)(=O)c1ccc(C([NH])=O)cc1C(=O)O,CS(=O)(=O)c1ccc(C([NH-])=O)cc1C(=O)O,3.648
CS(=O)(=O)c1cc([N+](=O)[O-])ccc1[S],CS(=O)(=O)c1cc([N+](=O)[O-])ccc1[S-],3.728
CS(=O)(=O)c1ccc(C(N)=O)cc1C([O])=O,CS(=O)(=O)c1ccc(C(N)=O)cc1C(=O)[O-],4.357
CS(=O)(=O)c1cc([N+](=O)[O-])ccc1C([O])=O,CS(=O)(=O)c1cc([N+](=O)[O-])ccc1C(=O)[O-],4.590